Reaction thermochemistry (computed, isolated molecules, 298.15 K, ±0.03 eV):

{"reaction": "O=C(O)CNC(F)F + chlorine, ClCl = O=C(O)C(Cl)NC(F)F + hydrogen chloride, Cl", "type": "chlorination of a saturated carbon", "reaction_enthalpy_ev": -1.162, "delta_g_ev": -1.134}
{"reaction": "O=C(O)CNC(F)F + chlorine, ClCl = O=C(O)CNC(F)(F)Cl + hydrogen chloride, Cl", "type": "chlorination of a saturated carbon", "reaction_enthalpy_ev": -1.195, "delta_g_ev": -1.156}
{"reaction": "C=CCC(=C)COC=C + methane, C = C=CCC(=C)C + methyl vinyl ether, C=COC", "type": "exchange of groups with methane", "reaction_enthalpy_ev": 0.181, "delta_g_ev": 0.084}
{"reaction": "C=CCC(=C)COC=C + water, O = C=CCC(=C)COC(C)O", "type": "addition of water to the C=C bond", "reaction_enthalpy_ev": -0.691, "delta_g_ev": -0.213}
{"reaction": "c1cc2nocc2cn1 + nitric acid, O[N+](=O)[O-] = O=[N+]([O-])c1onc2ccncc12 + water, O", "type": "nitration of the aromatic ring with nitric acid", "reaction_enthalpy_ev": -0.871, "delta_g_ev": -0.820}
{"reaction": "c1cc2nocc2cn1 + chlorine, ClCl = Clc1nccc2nocc12 + hydrogen chloride, Cl", "type": "chlorination of the aromatic ring", "reaction_enthalpy_ev": -1.369, "delta_g_ev": -1.348}
{"reaction": "COc1ccc(F)[nH]1 + nitric acid, O[N+](=O)[O-] = COc1[nH]c(F)cc1[N+](=O)[O-] + water, O", "type": "nitration of the aromatic ring with nitric acid", "reaction_enthalpy_ev": -1.207, "delta_g_ev": -1.144}
{"reaction": "COc1ccc(F)[nH]1 + chlorine, ClCl = Fc1ccc(OCCl)[nH]1 + hydrogen chloride, Cl", "type": "chlorination of a saturated carbon", "reaction_enthalpy_ev": -1.282, "delta_g_ev": -1.254}
{"reaction": "C#CCCC[N+](=O)[O-] + 3 hydrogen, [H][H] = C#CCCCN + 2 water, O", "type": "reduction of the nitro group with hydrogen", "reaction_enthalpy_ev": -4.444, "delta_g_ev": -4.307}
{"reaction": "C#CCCC[N+](=O)[O-] + hydrogen, [H][H] = C=CCCC[N+](=O)[O-]", "type": "hydrogenation of the C#C bond to C=C", "reaction_enthalpy_ev": -1.749, "delta_g_ev": -1.366}
{"reaction": "C=C(O)CP(C)C + hydrogen bromide, Br = CP(C)CC(O)CBr", "type": "addition of hydrogen bromide to the C=C bond", "reaction_enthalpy_ev": -0.521, "delta_g_ev": -0.053}
{"reaction": "C=C(O)CP(C)C + chlorine, ClCl = C=C(O)C(Cl)P(C)C + hydrogen chloride, Cl", "type": "chlorination of a saturated carbon", "reaction_enthalpy_ev": -1.212, "delta_g_ev": -1.196}
{"reaction": "CC(C)C1NC1O + methane, C = CC1NC1O + propane, CCC", "type": "exchange of groups with methane", "reaction_enthalpy_ev": 0.213, "delta_g_ev": 0.138}
{"reaction": "CC(C)C1NC1O + chlorine, ClCl = CC(C)C1NC1(O)Cl + hydrogen chloride, Cl", "type": "chlorination of a saturated carbon", "reaction_enthalpy_ev": -1.368, "delta_g_ev": -1.342}
{"reaction": "COCPC(C)C + chlorine, ClCl = COCPC(C)(C)Cl + hydrogen chloride, Cl", "type": "chlorination of a saturated carbon", "reaction_enthalpy_ev": -1.336, "delta_g_ev": -1.294}
{"reaction": "COCPC(C)C + methane, C = ethane, CC + CCPCOC", "type": "exchange of groups with methane", "reaction_enthalpy_ev": 0.161, "delta_g_ev": 0.114}